Calculated geometry and vibrations (gas phase, Å, at the energy minimum)

O=C(CB(O)O)/N=C/Cc1ccccc1, C10H12BNO3

Frequencies (harmonic, cm-1): 18, 29, 41, 63, 78, 122, 139, 187, 214, 257, 314, 330, 390, 410, 437, 460, 499, 521, 587, 622, 628, 652, 711, 731, 769, 777, 800, 832, 836, 859, 900, 921, 947, 987, 997, 1007, 1022, 1024, 1038, 1051, 1102, 1105, 1123, 1174, 1200, 1209, 1215, 1228, 1249, 1332, 1358, 1371, 1378, 1391, 1445, 1458, 1462, 1490, 1537, 1636, 1657, 1705, 1775, 3025, 3026, 3066, 3070, 3145, 3172, 3174, 3189, 3199, 3210, 3653, 3851
Zero-point energy: 559.8 kJ/mol
Entropy at 298.15 K (vibrations below 60 cm^-1 counted as 60): 503.1 J/(mol K)
Rotational constants (GHz): 0.852, 0.397, 0.305

27
C10H12BNO3
O -1.161 2.564 2.429
C -0.431 1.646 2.144
C 0.284 0.768 3.118
B -0.103 -0.772 2.994
O -0.391 -1.373 1.816
O -0.099 -1.504 4.142
N -0.235 1.226 0.787
C -0.105 2.144 -0.082
C 0.041 1.853 -1.544
C 0.077 0.390 -1.878
C -1.090 -0.372 -1.839
C -1.054 -1.734 -2.108
C 0.154 -2.351 -2.422
C 1.320 -1.599 -2.467
C 1.280 -0.235 -2.194
H 1.354 0.817 2.882
H 0.137 1.144 4.126
H -0.354 -0.741 1.082
H -0.309 -2.424 3.966
H -0.109 3.194 0.220
H -0.792 2.351 -2.050
H 0.944 2.355 -1.898
H -2.030 0.103 -1.589
H -1.964 -2.315 -2.069
H 0.183 -3.411 -2.629
H 2.261 -2.071 -2.712
H 2.192 0.347 -2.226

C=C(c1ccc(B(O)O)cc1)C(F)F, C9H9BF2O2

Frequencies (harmonic, cm-1): 25, 46, 54, 76, 111, 171, 199, 248, 285, 329, 359, 403, 415, 426, 496, 509, 538, 576, 583, 637, 659, 667, 708, 738, 775, 829, 847, 873, 957, 966, 977, 994, 1005, 1029, 1040, 1087, 1094, 1132, 1140, 1170, 1221, 1291, 1320, 1345, 1386, 1391, 1408, 1432, 1444, 1454, 1556, 1597, 1659, 1690, 3096, 3148, 3167, 3192, 3192, 3210, 3263, 3861, 3895
Zero-point energy: 450.9 kJ/mol
Entropy at 298.15 K (vibrations below 60 cm^-1 counted as 60): 476.4 J/(mol K)
Rotational constants (GHz): 1.924, 0.289, 0.258

23
C9H9BF2O2
C 0.441 1.654 -2.880
C 1.054 1.226 -1.774
C 0.374 0.459 -0.709
C 1.047 -0.516 0.034
C 0.385 -1.227 1.027
C -0.961 -0.989 1.325
B -1.665 -1.804 2.459
O -2.941 -1.573 2.891
O -0.965 -2.805 3.058
C -1.619 -0.004 0.581
C -0.970 0.711 -0.414
C 2.511 1.533 -1.560
F 3.272 0.432 -1.835
F 2.940 2.513 -2.391
H 0.969 2.242 -3.615
H -0.593 1.409 -3.071
H 2.082 -0.740 -0.181
H 0.918 -1.986 1.582
H -3.375 -0.845 2.448
H -1.480 -3.239 3.742
H -2.661 0.228 0.774
H -1.496 1.487 -0.953
H 2.734 1.835 -0.537

N#CC[C@@H]1CC[C@H](CC#N)C1=O, C9H10N2O

Frequencies (harmonic, cm-1): 29, 69, 70, 118, 128, 193, 203, 253, 329, 360, 371, 374, 471, 488, 569, 609, 634, 698, 795, 816, 855, 895, 912, 951, 956, 996, 1014, 1054, 1084, 1121, 1155, 1173, 1210, 1237, 1261, 1264, 1299, 1327, 1343, 1349, 1356, 1376, 1383, 1471, 1480, 1503, 1515, 1802, 2297, 2298, 3035, 3053, 3059, 3059, 3074, 3095, 3114, 3116, 3122, 3124
Zero-point energy: 462.8 kJ/mol
Entropy at 298.15 K (vibrations below 60 cm^-1 counted as 60): 444.7 J/(mol K)
Rotational constants (GHz): 1.486, 0.639, 0.601

22
C9H10N2O
N 2.434 -0.289 -2.060
C 2.296 0.515 -1.241
C 2.043 1.478 -0.168
C 0.792 1.084 0.616
C 0.750 -0.328 1.199
C -0.751 -0.630 1.323
C -1.374 -0.015 0.067
C -1.362 -0.956 -1.150
C -2.210 -2.122 -0.914
N -2.883 -3.033 -0.684
C -0.457 1.157 -0.261
O -0.654 1.985 -1.114
H 2.915 1.516 0.482
H 1.901 2.462 -0.613
H 0.647 1.816 1.417
H 1.219 -1.028 0.505
H 1.271 -0.408 2.150
H -1.154 -0.135 2.207
H -0.963 -1.693 1.418
H -2.391 0.344 0.221
H -1.721 -0.420 -2.028
H -0.349 -1.298 -1.370

O=CC/C=N/CCl, C4H6ClNO

Frequencies (harmonic, cm-1): 34, 84, 97, 132, 269, 312, 398, 518, 697, 709, 786, 897, 932, 1007, 1034, 1086, 1136, 1226, 1241, 1328, 1332, 1403, 1420, 1447, 1505, 1723, 1781, 2947, 3027, 3046, 3050, 3099, 3149
Zero-point energy: 256.3 kJ/mol
Entropy at 298.15 K (vibrations below 60 cm^-1 counted as 60): 375.2 J/(mol K)
Rotational constants (GHz): 8.832, 0.740, 0.704

13
C4H6ClNO
O 0.058 2.393 1.204
C -0.703 2.271 0.276
C -0.763 1.053 -0.609
C 0.185 -0.018 -0.185
N -0.229 -1.197 0.040
C 0.778 -2.142 0.447
Cl 0.938 -3.411 -0.795
H -1.412 3.076 0.018
H -1.783 0.667 -0.625
H -0.533 1.383 -1.628
H 1.237 0.260 -0.074
H 0.460 -2.638 1.357
H 1.767 -1.699 0.575

O=CC/C=N\CCl, C4H6ClNO

Frequencies (harmonic, cm-1): 27, 79, 112, 184, 205, 318, 442, 595, 665, 693, 754, 892, 928, 990, 1002, 1056, 1109, 1220, 1233, 1319, 1335, 1412, 1416, 1435, 1515, 1709, 1786, 2944, 3037, 3065, 3074, 3154, 3169
Zero-point energy: 256.4 kJ/mol
Entropy at 298.15 K (vibrations below 60 cm^-1 counted as 60): 372.8 J/(mol K)
Rotational constants (GHz): 5.380, 1.016, 0.898

13
C4H6ClNO
O 0.610 -2.652 -1.061
C 0.939 -2.032 -0.081
C 0.625 -0.577 0.154
C -0.136 0.053 -0.976
N -0.913 1.061 -0.927
C -1.171 1.682 0.348
Cl 0.277 2.495 1.036
H 1.513 -2.521 0.725
H 1.572 -0.049 0.304
H 0.104 -0.487 1.110
H -0.000 -0.407 -1.949
H -1.907 2.466 0.222
H -1.514 0.968 1.096

C#CCC[SiH2]C(C)(C)C, C8H16Si

Frequencies (harmonic, cm-1): 35, 54, 65, 87, 162, 214, 215, 229, 254, 280, 281, 331, 351, 361, 388, 482, 508, 606, 644, 646, 668, 754, 767, 839, 848, 943, 948, 962, 963, 965, 966, 1032, 1038, 1040, 1170, 1207, 1231, 1232, 1249, 1318, 1355, 1400, 1400, 1428, 1459, 1488, 1490, 1491, 1492, 1511, 1512, 1520, 2173, 2211, 2212, 3008, 3009, 3011, 3034, 3044, 3071, 3078, 3079, 3081, 3093, 3097, 3099, 3099, 3464
Zero-point energy: 560.7 kJ/mol
Entropy at 298.15 K (vibrations below 60 cm^-1 counted as 60): 463.3 J/(mol K)
Rotational constants (GHz): 3.156, 0.535, 0.514

25
C8H16Si
C 0.103 3.723 -3.362
C 0.217 2.565 -3.046
C 0.346 1.172 -2.620
C 0.074 0.992 -1.118
Si 0.230 -0.790 -0.554
C -0.106 -0.995 1.288
C -1.529 -0.535 1.617
C 0.895 -0.169 2.100
C 0.044 -2.473 1.657
H 0.004 4.741 -3.643
H -0.346 0.560 -3.201
H 1.350 0.820 -2.863
H -0.929 1.360 -0.888
H 0.768 1.616 -0.551
H 1.599 -1.272 -0.860
H -0.729 -1.621 -1.323
H -2.274 -1.110 1.064
H -1.727 -0.672 2.683
H -1.677 0.521 1.388
H 1.924 -0.473 1.898
H 0.711 -0.306 3.169
H 0.809 0.898 1.885
H 1.050 -2.839 1.446
H -0.664 -3.097 1.109
H -0.144 -2.613 2.725